# Reaction thermochemistry, calculated (gas phase, 298.15 K, ±5 kJ/mol)

reaction: ΔH (kJ/mol) | ΔG (kJ/mol)
CN(C)C(=Nc1cocn1)N1CCCC(S)CC1 + O[N+](=O)[O-] -> CN(C)C(=Nc1ncoc1[N+](=O)[O-])N1CCCC(S)CC1 + O: -120.5 | -110.5
CN(C)C(=O)C12COCNC1(OC(F)(F)F)CC(Cl)C2 -> CN(C)C(=O)C12CC=CC1(OC(F)(F)F)NCOC2 + Cl: 58.2 | 13.6
CN(C)C(=O)c1nnnc(C#Cc2nnc(NO)s2)c1C#CCl + [H][H] -> CN(C)C(=O)c1nnnc(C=Cc2nnc(NO)s2)c1C#CCl: -204.1 | -165.3
CN(C)C(C=NO)(Cc1c[nH]nn1)NOC(F)F + O[N+](=O)[O-] -> CN(C)C(C=NO)(Cc1nn[nH]c1[N+](=O)[O-])NOC(F)F + O: -87.1 | -79.1
CN(C)C(CN)(c1nnon1)n1nnc([Si](C)(C)C)n1 + ClCl -> CN(C)C(c1nnon1)(C(N)Cl)n1nnc([Si](C)(C)C)n1 + Cl: -112.9 | -107.6
CN(C)C(CO)C1CCNCC1[N+](=O)[O-] -> CN(C)C(C=O)C1CCNCC1[N+](=O)[O-] + [H][H]: 74.3 | 34.0
CN(C)C(Cl)C(CO)[Si](C)(C[Si](C)(C)C)C(=O)c1nnno1 + C#N -> CN(C)C(Cl)C(CO)[Si](C)(C[Si](C)(C)C)C(O)(C#N)c1nnno1: -42.4 | 8.0
CN(C)C(N)c1ccc(OC(F)(F)F)s1 + ClCl -> CN(C)C(N)(Cl)c1ccc(OC(F)(F)F)s1 + Cl: -145.1 | -142.9
CN(C)C(Nc1cccc(O)c1)C1CCCCCCS1 + ClCl -> CN(C)C(Nc1cc(O)cc(Cl)c1)C1CCCCCCS1 + Cl: -123.6 | -120.4
CN(C)C(OC(F)(F)F)C(C)(C)CC(=O)c1ncn[nH]1 + O -> CN(C)C(OC(F)(F)F)C(C)(C)CC(O)(O)c1ncn[nH]1: 3.1 | 53.9